Computed electron affinities of radicals (isolated molecules, 298.15 K, from a machine-learned potential, ±2 kJ/mol):

radical	anion	electron affinity (kJ/mol)
C[C](C=O)Cc1ccccc1	C[C-](C=O)Cc1ccccc1	172